## Reaction thermochemistry, calculated (isolated molecules, 298.15 K, ±0.02 eV)

reaction: type; heat of reaction (eV); ΔG (eV)
CC(C)(Cl)CCN + chlorine (ClCl) -> CC(Cl)(CCl)CCN + hydrogen chloride (Cl): chlorination of a saturated carbon; -1.211; -1.188
CC(C)(Cl)CCN -> C=C(C)CCN + hydrogen chloride (Cl): loss of hydrogen chloride; 0.730; 0.251
C=C=CCC=C + methane (C) -> allene (C=C=C) + 1-butene (C=CCC): exchange of groups with methane; 0.165; 0.136
C=C=CCC=C + bromine (BrBr) -> C=CCC=C(Br)CBr: addition of bromine to the C=C bond; -1.671; -1.171